Electron affinities of radicals, computed (isolated molecules, 298.15 K, ±0.8 kcal/mol)

radical: anion; electron affinity (kcal/mol)
- C=C(C)C=C(C)[O]: C=C(C)C=C(C)[O-]; 41.5
- O=C([N]c1ccccc1)NS(=O)(=O)c1nnsc1OC(F)(F)F: O=C([N-]c1ccccc1)NS(=O)(=O)c1nnsc1OC(F)(F)F; 81.5
- O=C([N]S(=O)(=O)c1nnsc1OC(F)(F)F)Nc1ccccc1: O=C([N-]S(=O)(=O)c1nnsc1OC(F)(F)F)Nc1ccccc1; 103.5